Bond dissociation enthalpies (calculated, gas phase, 298.15 K, some bonds left out, ±0.6 kcal/mol):

O=C(Nc1nnc2cncnc2n1)c1ccncc1

bond,radicals formed,bond dissociation enthalpy (kcal/mol)
C-N,O=[C]c1ccncc1 + [NH]c1nnc2cncnc2n1,90.8
C-C,O=[C]Nc1nnc2cncnc2n1 + [c]1ccncc1,97.3
N-H,O=C([N]c1nnc2cncnc2n1)c1ccncc1 + [H] (hydrogen atom),105.8
C-H,O=C(Nc1nnc2[c]ncnc2n1)c1ccncc1 + [H] (hydrogen atom),107.6
C-H,O=C(Nc1nnc2cncnc2n1)c1c[c]ncc1 + [H] (hydrogen atom),107.9
C-H,O=C(Nc1nnc2cn[c]nc2n1)c1ccncc1 + [H] (hydrogen atom),109.4
C-N,[NH]C(=O)c1ccncc1 + [c]1nnc2cncnc2n1,110.7
C-H,O=C(Nc1nnc2cncnc2n1)c1[c]cncc1 + [H] (hydrogen atom),111.6

O=C(Nc1nnn[nH]1)c1cn[nH]n1

bond,radicals formed,bond dissociation enthalpy (kcal/mol)
C-N,O=[C]c1cn[nH]n1 + [NH]c1nnn[nH]1,92.8
N-H,O=C([N]c1nnn[nH]1)c1cn[nH]n1 + [H] (hydrogen atom),106.2
N-H,O=C(NC1=NN=N[N]1)c1cn[nH]n1 + [H] (hydrogen atom),107.4
C-C,O=[C]Nc1nnn[nH]1 + [c]1cn[nH]n1,114.0
C-H,O=C(Nc1nnn[nH]1)c1[c]n[nH]n1 + [H] (hydrogen atom),121.9
C-N,[NH]C(=O)c1cn[nH]n1 + [c]1nnn[nH]1,127.0

O=C(Nc1nnno1)C1CCCS1

bond,radicals formed,bond dissociation enthalpy (kcal/mol)
C-C,O=[C]Nc1nnno1 + [CH]1CCCS1,82.3
C-H,O=C(Nc1nnno1)[C]1CCCS1 + [H] (hydrogen atom),83.9
C-N,O=[C]C1CCCS1 + [NH]c1nnno1,90.4
C-H,O=C(Nc1nnno1)C1CC[CH]S1 + [H] (hydrogen atom),92.4
C-H,O=C(Nc1nnno1)C1C[CH]CS1 + [H] (hydrogen atom),98.7
C-H,O=C(Nc1nnno1)C1[CH]CCS1 + [H] (hydrogen atom),99.6
N-H,O=C([N]c1nnno1)C1CCCS1 + [H] (hydrogen atom),105.7

O=C(Nc1nnno1)c1[nH]cc2cnccc12

bond,radicals formed,bond dissociation enthalpy (kcal/mol)
N-H,O=C(Nc1nnno1)C1=c2ccncc2=C[N]1 + [H] (hydrogen atom),85.0
C-N,O=[C]c1[nH]cc2cnccc12 + [NH]c1nnno1,89.2
N-H,O=C([N]c1nnno1)c1[nH]cc2cnccc12 + [H] (hydrogen atom),102.6
C-H,O=C(Nc1nnno1)c1[nH]cc2[c]nccc12 + [H] (hydrogen atom),105.4
C-H,O=C(Nc1nnno1)c1[nH]cc2cn[c]cc12 + [H] (hydrogen atom),108.9
C-H,O=C(Nc1nnno1)c1[nH]cc2cnc[c]c12 + [H] (hydrogen atom),112.4
C-C,O=[C]Nc1nnno1 + [c]1[nH]cc2cnccc12,116.7
C-H,O=C(Nc1nnno1)c1[nH][c]c2cnccc12 + [H] (hydrogen atom),119.8

O=C(Nc1nnon1)Nc1nnsn1

bond,radicals formed,bond dissociation enthalpy (kcal/mol)
C-N,O=[C]Nc1nnon1 + [NH]c1nnsn1,90.3
N-H,O=C([N]c1nnsn1)Nc1nnon1 + [H] (hydrogen atom),107.5
C-N,[NH]C(=O)Nc1nnsn1 + [c]1nnon1,119.6

O=C(Nc1nnsn1)NC1(F)CCNCCC1O

bond,radicals formed,bond dissociation enthalpy (kcal/mol)
C-N,O=[C]NC1(F)CCNCCC1O + [NH]c1nnsn1,88.0
C-H,O=C(Nc1nnsn1)NC1(F)CCN[CH]CC1O + [H] (hydrogen atom),89.6
C-H,O=C(Nc1nnsn1)NC1(F)CCNCC[C]1O + [H] (hydrogen atom),91.5
C-H,O=C(Nc1nnsn1)NC1(F)C[CH]NCCC1O + [H] (hydrogen atom),92.6
C-O,O=C(Nc1nnsn1)NC1(F)[CH]CCNCC1 + [OH] (hydroxyl radical),94.8
N-H,O=C(Nc1nnsn1)NC1(F)CC[N]CCC1O + [H] (hydrogen atom),95.7
C-H,O=C(Nc1nnsn1)NC1(F)CCNC[CH]C1O + [H] (hydrogen atom),97.0
C-H,O=C(Nc1nnsn1)NC1(F)[CH]CNCCC1O + [H] (hydrogen atom),98.5
C-N,O=[C]Nc1nnsn1 + [NH]C1(F)CCNCCC1O,99.6
C-N,[NH]C(=O)Nc1nnsn1 + OC1CCNCC[C]1F,100.1
N-H,O=C([N]c1nnsn1)NC1(F)CCNCCC1O + [H] (hydrogen atom),104.2
O-H,[O]C1CCNCCC1(F)NC(=O)Nc1nnsn1 + [H] (hydrogen atom),106.6
N-H,O=C([N]C1(F)CCNCCC1O)Nc1nnsn1 + [H] (hydrogen atom),110.3
C-F,O=C(N[C]1CCNCCC1O)Nc1nnsn1 + [F] (fluorine atom),110.3
C-N,[NH]C(=O)NC1(F)CCNCCC1O + [c]1nnsn1,116.1

O=C(Nc1nnsn1)Nc1nnns1

bond,radicals formed,bond dissociation enthalpy (kcal/mol)
C-N,O=[C]Nc1nnns1 + [NH]c1nnsn1,93.1
C-N,O=[C]Nc1nnsn1 + [NH]c1nnns1,93.7
N-H,O=C([N]c1nnns1)Nc1nnsn1 + [H] (hydrogen atom),104.5
N-H,O=C([N]c1nnsn1)Nc1nnns1 + [H] (hydrogen atom),106.0
C-N,[NH]C(=O)Nc1nnns1 + [c]1nnsn1,116.2
C-N,[NH]C(=O)Nc1nnsn1 + [c]1nnns1,119.1

O=C(Nc1snnc1C(F)(F)F)c1nccc2nccnc12

bond,radicals formed,bond dissociation enthalpy (kcal/mol)
C-N,O=[C]c1nccc2nccnc12 + [NH]c1snnc1C(F)(F)F,89.7
C-C,O=[C]Nc1snnc1C(F)(F)F + [c]1nccc2nccnc12,99.5
N-H,O=C([N]c1snnc1C(F)(F)F)c1nccc2nccnc12 + [H] (hydrogen atom),102.9
C-H,O=C(Nc1snnc1C(F)(F)F)c1nccc2nc[c]nc12 + [H] (hydrogen atom),107.0
C-H,O=C(Nc1snnc1C(F)(F)F)c1nccc2n[c]cnc12 + [H] (hydrogen atom),107.2
C-H,O=C(Nc1snnc1C(F)(F)F)c1n[c]cc2nccnc12 + [H] (hydrogen atom),109.2
C-C,O=C(Nc1[c]nns1)c1nccc2nccnc12 + F[C](F)F,113.0
C-H,O=C(Nc1snnc1C(F)(F)F)c1nc[c]c2nccnc12 + [H] (hydrogen atom),115.6
C-F,O=C(Nc1snnc1[C](F)F)c1nccc2nccnc12 + [F] (fluorine atom),120.7
C-N,[NH]C(=O)c1nccc2nccnc12 + FC(F)(F)c1[c]snn1,122.0